**Deprotonation enthalpies, calculated (gas phase, 298.15 K, ±0.6 kcal/mol)**

**NCCC=Cc1cccc([N+](=O)[O-])c1**

ion formed: atom, deprotonation enthalpy (kcal/mol)
[NH-]CCC=Cc1cccc([N+](=O)[O-])c1: N, 381.9

**NCc1cccc(C=CCBr)c1**

[NH-]Cc1cccc(C=CCBr)c1: N, 386.1

**NCc1cccc(C=CCC(F)(F)F)c1**

[NH-]Cc1cccc(C=CCC(F)(F)F)c1: N, 386.3

**NCc1cccc(C=CCC=O)c1**

NCc1cccc(C=C[CH-]C=O)c1: C, 339.8
[NH-]Cc1cccc(C=CCC=O)c1: N, 385.9

**NCc1cccc(C=CCCc2ccccc2)c1**

[NH-]Cc1cccc(C=CCCc2ccccc2)c1: N, 388.8

**Nc1cccc(C=CCC(F)(F)F)c1**

[NH-]c1cccc(C=CCC(F)(F)F)c1: N, 360.9

**Nc1cccc(C=CCC2CC2)c1**

[NH-]c1cccc(C=CCC2CC2)c1: N, 365.0

**Nc1cccc(C=CCCO)c1**

[NH-]c1cccc(C=CCCO)c1: N, 362.0
Nc1cccc(C=CCC[O-])c1: O, 371.8